Molecules relaxed and distorted, calculated positions (Å). Atoms in the order of the SMILES, hydrogens last

## N[C@@H](O)CC1CCC1

Relaxed:
{"atoms": ["N", "C", "O", "C", "C", "C", "C", "C", "H", "H", "H", "H", "H", "H", "H", "H", "H", "H", "H", "H", "H"],
 "positions": [[-2.206, -0.417, 2.089], [-1.098, 0.231, 1.438], [-0.095, 0.72, 2.333], [-0.399, -0.739, 0.509], [0.703, -0.1, -0.303], [1.364, -0.929, -1.427], [1.43, 0.359, -2.275], [0.321, 0.948, -1.375], [-2.732, 0.228, 2.662], [-1.87, -1.163, 2.685], [-1.504, 1.07, 0.864], [-0.495, 1.388, 2.893], [0.003, -1.557, 1.115], [-1.151, -1.162, -0.159], [1.467, 0.312, 0.357], [2.294, -1.449, -1.202], [0.65, -1.638, -1.848], [1.233, 0.281, -3.342], [2.374, 0.881, -2.125], [0.38, 2.002, -1.11], [-0.668, 0.735, -1.783]]}

6.884 eV higher:
{"atoms": ["N", "C", "O", "C", "C", "C", "C", "C", "H", "H", "H", "H", "H", "H", "H", "H", "H", "H", "H", "H", "H"],
 "positions": [[-2.208, -0.368, 2.132], [-0.925, 0.311, 1.557], [-0.077, 0.848, 2.382], [-0.546, -0.716, 0.358], [0.685, 0.07, -0.345], [1.315, -0.8, -1.423], [1.431, 0.42, -2.199], [0.45, 1.054, -1.515], [-2.844, 0.296, 2.636], [-1.908, -1.269, 2.598], [-1.563, 0.941, 0.81], [-0.474, 1.425, 2.894], [-0.104, -1.456, 1.079], [-1.112, -1.354, -0.293], [1.3, 0.314, 0.242], [2.522, -1.443, -1.175], [0.456, -1.671, -2.016], [1.481, 0.32, -3.381], [2.384, 0.813, -1.984], [0.431, 2.028, -1.004], [-0.48, 0.757, -1.928]]}

## CC(=O)C[C@@H](CC(N)=O)N=O

1.703 eV higher:
{"atoms": ["C", "C", "O", "C", "C", "C", "C", "N", "O", "N", "O", "H", "H", "H", "H", "H", "H", "H", "H", "H", "H"],
 "positions": [[0.792, 0.97, -2.559], [-0.094, 0.655, -1.347], [-1.174, 0.315, -1.488], [0.525, 0.939, -0.051], [0.869, -0.348, 0.674], [-0.24, -1.348, 0.924], [-1.338, -0.641, 1.852], [-2.384, -0.12, 1.279], [-1.143, -0.583, 3.1], [1.803, -1.117, -0.137], [2.847, -1.491, 0.474], [1.129, 1.935, -2.673], [1.599, 0.324, -2.516], [0.209, 0.65, -3.474], [1.504, 1.573, -0.104], [-0.151, 1.483, 0.638], [1.306, -0.133, 1.693], [0.107, -2.18, 1.445], [-0.682, -1.575, 0.1], [-3.09, 0.38, 1.892], [-2.327, 0.017, 0.198]]}

Relaxed:
{"atoms": ["C", "C", "O", "C", "C", "C", "C", "N", "O", "N", "O", "H", "H", "H", "H", "H", "H", "H", "H", "H", "H"],
 "positions": [[0.762, 0.952, -2.585], [-0.085, 0.695, -1.375], [-1.234, 0.306, -1.468], [0.543, 0.945, -0.014], [0.898, -0.343, 0.737], [-0.28, -1.286, 0.988], [-1.305, -0.616, 1.887], [-2.388, -0.117, 1.246], [-1.14, -0.541, 3.09], [1.855, -1.098, -0.123], [2.809, -1.525, 0.478], [1.089, 1.992, -2.587], [1.655, 0.329, -2.535], [0.201, 0.735, -3.488], [1.446, 1.545, -0.122], [-0.17, 1.507, 0.59], [1.388, -0.108, 1.681], [0.091, -2.159, 1.521], [-0.72, -1.602, 0.043], [-3.048, 0.409, 1.789], [-2.37, -0.017, 0.242]]}

## NCC(=O)/C=C(\O)c1ccc(Cl)cc1

Relaxed:
{"atoms": ["N", "C", "C", "O", "C", "C", "O", "C", "C", "C", "C", "Cl", "C", "C", "H", "H", "H", "H", "H", "H", "H", "H", "H", "H"],
 "positions": [[0.289, 4.856, 0.307], [0.735, 3.527, -0.044], [-0.162, 2.385, 0.397], [-1.168, 2.616, 1.081], [0.211, 1.05, -0.004], [-0.549, -0.024, 0.362], [-1.638, 0.118, 1.105], [-0.249, -1.419, -0.003], [0.642, -1.732, -1.032], [0.912, -3.053, -1.357], [0.286, -4.069, -0.644], [0.62, -5.715, -1.044], [-0.607, -3.78, 0.379], [-0.875, -2.455, 0.693], [-0.614, 5.032, -0.113], [0.132, 4.905, 1.306], [1.724, 3.347, 0.386], [0.865, 3.456, -1.125], [1.112, 0.91, -0.578], [-1.722, 1.092, 1.284], [1.114, -0.947, -1.603], [1.593, -3.299, -2.157], [-1.084, -4.584, 0.92], [-1.569, -2.216, 1.483]]}

1.503 eV higher:
{"atoms": ["N", "C", "C", "O", "C", "C", "O", "C", "C", "C", "C", "Cl", "C", "C", "H", "H", "H", "H", "H", "H", "H", "H", "H", "H"],
 "positions": [[0.289, 4.856, 0.307], [0.735, 3.527, -0.044], [-0.162, 2.385, 0.397], [-1.168, 2.616, 1.081], [0.211, 1.05, -0.004], [-0.549, -0.024, 0.362], [-1.638, 0.118, 1.105], [-0.249, -1.419, -0.003], [0.642, -1.732, -1.032], [0.912, -3.053, -1.357], [0.286, -4.069, -0.644], [0.72, -6.21, -1.164], [-0.607, -3.78, 0.379], [-0.875, -2.455, 0.693], [-0.614, 5.032, -0.113], [0.132, 4.905, 1.306], [1.724, 3.347, 0.386], [0.865, 3.456, -1.125], [1.112, 0.91, -0.578], [-1.722, 1.092, 1.284], [1.114, -0.947, -1.603], [1.593, -3.299, -2.157], [-1.084, -4.584, 0.92], [-1.569, -2.216, 1.483]]}

## N/C=C/C=C/Cl

0.224 eV higher:
{"atoms": ["N", "C", "C", "C", "C", "Cl", "H", "H", "H", "H", "H", "H"],
 "positions": [[-0.276, 2.495, 0.188], [-0.355, 1.217, -0.344], [0.084, 0.111, 0.277], [-0.102, -1.214, -0.337], [0.303, -2.335, 0.275], [0.072, -3.84, -0.434], [0.342, 2.607, 0.931], [-0.233, 3.261, -0.511], [-0.85, 1.103, -1.243], [0.633, 0.22, 1.207], [-0.624, -1.283, -1.236], [0.865, -2.339, 1.235]]}

Relaxed:
{"atoms": ["N", "C", "C", "C", "C", "Cl", "H", "H", "H", "H", "H", "H"],
 "positions": [[-0.276, 2.505, 0.19], [-0.345, 1.222, -0.331], [0.103, 0.108, 0.271], [-0.091, -1.203, -0.304], [0.342, -2.33, 0.27], [0.101, -3.883, -0.443], [0.388, 2.633, 0.934], [-0.234, 3.243, -0.49], [-0.866, 1.152, -1.277], [0.621, 0.18, 1.221], [-0.613, -1.269, -1.251], [0.869, -2.36, 1.212]]}

## C#C[C@H]1C=C[C@@H](c2ccccc2)C=C1

Relaxed:
{"atoms": ["C", "C", "C", "C", "C", "C", "C", "C", "C", "C", "C", "C", "C", "C", "H", "H", "H", "H", "H", "H", "H", "H", "H", "H", "H", "H"],
 "positions": [[-1.093, -2.187, -3.537], [-0.991, -2.367, -2.349], [-0.865, -2.568, -0.898], [0.563, -2.37, -0.461], [0.932, -1.49, 0.466], [-0.012, -0.566, 1.179], [0.38, 0.883, 0.942], [0.361, 1.406, -0.352], [0.716, 2.729, -0.582], [1.093, 3.546, 0.48], [1.114, 3.034, 1.771], [0.758, 1.706, 1.998], [-1.438, -0.798, 0.772], [-1.82, -1.673, -0.155], [-1.18, -2.031, -4.583], [-1.144, -3.609, -0.7], [1.305, -2.987, -0.953], [1.98, -1.398, 0.722], [0.076, -0.745, 2.257], [0.067, 0.769, -1.177], [0.697, 3.122, -1.588], [1.369, 4.576, 0.3], [1.406, 3.662, 2.6], [0.775, 1.307, 3.004], [-2.183, -0.183, 1.262], [-2.867, -1.767, -0.416]]}

8.005 eV higher:
{"atoms": ["C", "C", "C", "C", "C", "C", "C", "C", "C", "C", "C", "C", "C", "C", "H", "H", "H", "H", "H", "H", "H", "H", "H", "H", "H", "H"],
 "positions": [[-1.087, -2.078, -3.593], [-0.919, -2.402, -2.375], [-0.92, -2.616, -0.939], [0.405, -2.391, -0.455], [0.932, -1.46, 0.432], [0.1, -0.54, 1.119], [0.218, 0.953, 1.148], [0.374, 1.458, -0.244], [0.603, 2.798, -0.55], [1.131, 3.453, 0.475], [1.189, 3.1, 1.74], [0.81, 1.636, 2.054], [-1.416, -0.932, 0.772], [-1.714, -1.51, -0.116], [-1.223, -2.033, -4.581], [-1.192, -3.644, -0.766], [1.411, -2.975, -1.023], [2.01, -1.336, 0.854], [-0.045, -0.725, 2.228], [-0.011, 0.75, -1.206], [0.675, 3.123, -1.622], [1.318, 4.595, 0.424], [1.269, 3.669, 2.676], [0.718, 1.275, 3.079], [-2.296, -0.23, 1.231], [-2.852, -1.736, -0.344]]}

## C=C(C)[C@@H](O)CBr

Relaxed:
{"atoms": ["C", "C", "C", "C", "O", "C", "Br", "H", "H", "H", "H", "H", "H", "H", "H", "H"],
 "positions": [[-1.366, 0.324, 1.447], [-0.721, 0.326, 0.28], [-0.79, 1.468, -0.689], [0.146, -0.848, -0.098], [-0.068, -1.134, -1.466], [1.603, -0.508, 0.175], [2.75, -2.011, -0.3], [-1.963, 1.169, 1.76], [-1.318, -0.527, 2.114], [-1.203, 1.131, -1.638], [-1.41, 2.267, -0.292], [0.201, 1.873, -0.901], [-0.127, -1.708, 0.522], [0.551, -1.828, -1.716], [1.942, 0.327, -0.428], [1.773, -0.319, 1.23]]}

4.769 eV higher:
{"atoms": ["C", "C", "C", "C", "O", "C", "Br", "H", "H", "H", "H", "H", "H", "H", "H", "H"],
 "positions": [[-1.338, 0.271, 1.391], [-0.814, 0.221, 0.421], [-0.853, 1.421, -0.759], [0.156, -0.798, -0.073], [-0.149, -1.157, -1.556], [1.523, -0.499, 0.132], [2.809, -1.87, -0.262], [-2.115, 1.192, 1.82], [-1.424, -0.559, 2.334], [-1.336, 1.149, -1.72], [-1.36, 2.328, -0.226], [0.216, 1.797, -0.877], [-0.01, -1.603, 0.553], [0.531, -1.746, -1.662], [1.935, 0.343, -0.319], [1.804, -0.413, 1.188]]}

## COCCC[SiH3]

Relaxed:
{"atoms": ["C", "O", "C", "C", "C", "Si", "H", "H", "H", "H", "H", "H", "H", "H", "H", "H", "H", "H"],
 "positions": [[-2.385, 0.264, -0.221], [-1.035, 0.629, -0.05], [-0.502, 0.158, 1.171], [0.984, 0.423, 1.149], [1.723, -0.423, 0.109], [1.116, -0.353, -1.67], [-3.006, 0.671, 0.583], [-2.498, -0.824, -0.237], [-2.715, 0.673, -1.17], [-0.7, -0.918, 1.272], [-0.988, 0.669, 2.011], [1.388, 0.231, 2.145], [1.132, 1.485, 0.943], [2.776, -0.133, 0.091], [1.711, -1.472, 0.416], [-0.09, -1.172, -1.902], [2.192, -0.938, -2.505], [0.895, 1.03, -2.134]]}

0.709 eV higher:
{"atoms": ["C", "O", "C", "C", "C", "Si", "H", "H", "H", "H", "H", "H", "H", "H", "H", "H", "H", "H"],
 "positions": [[-2.416, 0.244, -0.194], [-1.018, 0.643, 0.024], [-0.505, 0.207, 1.243], [1.026, 0.452, 1.069], [1.79, -0.416, 0.1], [1.13, -0.308, -1.635], [-3.049, 0.741, 0.59], [-2.49, -0.824, -0.266], [-2.707, 0.629, -1.145], [-0.651, -0.901, 1.253], [-1.044, 0.762, 2.1], [1.369, 0.263, 2.119], [1.066, 1.512, 0.961], [2.789, -0.156, -0.027], [1.679, -1.466, 0.355], [-0.045, -1.24, -1.907], [2.254, -0.916, -2.454], [0.936, 1.048, -2.175]]}